Isomers, calculated (isolated molecules, 298.15 K):

**C11H13NO2 (±1 kJ/mol)**

isomer: relative enthalpy (kJ/mol)
- Cc1ccc([C@H]2COC(=O)[C@@H]2N)cc1: 0.0
- Cc1ccc([C@H]2COC(=O)[C@H]2N)cc1: 1.0

**C10H17NOS (±1 kJ/mol)**

- CC(=O)N[C@H]1CCC[C@H]2CC[C@H]2S1: 0.0
- CC(=O)N[C@H]1CCC[C@@H]2CC[C@@H]2S1: 0.3
- CC(=O)N[C@H]1CCC[C@@H]2CC[C@H]2S1: 2.2
- CC(=O)N[C@H]1CCC[C@H]2CC[C@@H]2S1: 2.3

**C14H15F3N2O3S2 (±1.4 kJ/mol)**

- O=C[C@H](/C=N/[C@@H]1CCCCS1)Sc1cc(O)nc(OC(F)(F)F)c1: 0.0
- O=C[C@H](/C=N/[C@H]1CCCCS1)Sc1cc(O)nc(OC(F)(F)F)c1: 4.9
- O=C[C@H](/C=N\[C@H]1CCCCS1)Sc1cc(O)nc(OC(F)(F)F)c1: 19.2
- O=C[C@H](/C=N\[C@@H]1CCCCS1)Sc1cc(O)nc(OC(F)(F)F)c1: 21.5

**C4H11N3O (±0.8 kJ/mol)**

- NCC/C(CN)=N/O: 0.0
- NCC/C(CN)=N\O: 4.0

**C5H7F3OS (±0.8 kJ/mol)**

- C=C[C@H]([S@@](C)=O)C(F)(F)F: 0.0
- C=C[C@H]([S@](C)=O)C(F)(F)F: 1.0

**C11H13ClO2S (±3 kJ/mol)**

- C[C@H](CS)OC(=O)Cc1ccc(Cl)cc1: 0.0
- CSCC(=O)C[C@H](O)c1ccc(Cl)cc1: 50.9
- OCCCOC(=S)Cc1ccc(Cl)cc1: 93.1
- C[S@](=O)[C@@H](CC=O)Cc1ccc(Cl)cc1: 133.2